## Calculated enthalpies of isomers (isolated molecules, 298.15 K)

### C9H8F3NS (±0.01 eV)

isomer: enthalpy above the lowest of these (eV)
FC(F)(F)c1ccc(/C=N/CS)cc1: 0.000
FC(F)(F)c1ccc(/C=N\CS)cc1: 0.225

### C6H14N2O (±0.008 eV)

C/N=C(\CN(C)C)OC: 0.000
C/N=C(/CN(C)C)OC: 0.122

### C5H9ClO3S (±0.02 eV)

CSCOC(=O)OCCCl: 0.000
C[S@](=O)C[C@H](Cl)CC(=O)O: 0.077
C[S@](=O)[C@@H](CCCl)C(=O)O: 0.097
CS(=O)(=O)[C@H]1CO[C@H](Cl)C1: 0.570
CS(=O)(=O)[C@H](CCl)CC=O: 0.613
COC(=O)C[C@H](Cl)[S@@](C)=O: 0.643
CS(=O)(=O)C[C@H](C=O)CCl: 0.645
CS(=O)(=O)/C=C/OCCCl: 1.376

### C12H11FO4 (±0.03 eV)

O=C(O)CCC(=O)/C=C(\O)c1ccc(F)cc1: 0.000
O=C(O)CCOC(=O)/C=C/c1ccc(F)cc1: 0.299
O=C(O)CCC(=O)C(=O)Cc1ccc(F)cc1: 0.340
CC(=O)O/C(O)=C/C(=O)Cc1ccc(F)cc1: 0.497
COC(=O)CC(=O)/C=C(\O)c1ccc(F)cc1: 0.571
CC(=O)O/C=C/C(=O)OCc1ccc(F)cc1: 0.780
CC(=O)OC(=O)/C=C/[C@H](O)c1ccc(F)cc1: 0.925
O=C(Cc1ccc(F)cc1)OC(=O)C[C@H]1CO1: 1.544

### C9H11NO4S (±0.03 eV)

CC(=O)NCOC(=O)OCc1cccs1: 0.000
Cc1ccc(N(C(=O)O)S(C)(=O)=O)cc1: 0.126
Cc1cccc(S(=O)(=O)NCC(=O)O)c1: 0.218
CS(=O)(=O)CNc1cccc(C(=O)O)c1: 0.275
CC(=O)Nc1ccc(OS(C)(=O)=O)cc1: 0.323
CS(=O)(=O)c1cccc(NCC(=O)O)c1: 0.395
COC(=O)CNS(=O)(=O)c1ccccc1: 0.737
CS(=O)(=O)COC(=O)Cc1ccncc1: 0.937
COCNS(=O)(=O)c1cccc(C=O)c1: 1.624
CO[C@](O)(CS)c1ccc([N+](=O)[O-])cc1: 3.334
CCc1c([N+](=O)[O-])cccc1S(C)(=O)=O: 3.676
O=S(=O)(Nc1ccccc1)C1COOC1: 3.780

### C10H15NO (±0.02 eV)

CC(C)(C)c1cccc(CO)n1: 0.000
COc1cccc(C(C)(C)C)n1: 0.088